Computed conformers (isolated molecules, atoms numbered as in the SMILES, hydrogens last, ±0.1 kcal/mol)

CNc1nnc(CC[C@@H]2CC[C@@H]3OCOC[C@H]3C2)[nH]1

{"conformer": "1", "shape": "C1-N2-C3-N4 7°; N5-C6-C7-C8 110°; C6-C7-C8-C9 -53°; C7-C8-C9-C10 -63°", "relative_energy_kcal_per_mol": 0.00}
{"conformer": "2", "shape": "C1-N2-C3-N4 6°; N5-C6-C7-C8 6°; C6-C7-C8-C9 179°; C7-C8-C9-C10 -177°", "relative_energy_kcal_per_mol": 0.99}
{"conformer": "3", "shape": "C1-N2-C3-N4 -139°; N5-C6-C7-C8 -15°; C6-C7-C8-C9 -68°; C7-C8-C9-C10 -72°", "relative_energy_kcal_per_mol": 1.02}
{"conformer": "4", "shape": "C1-N2-C3-N4 140°; N5-C6-C7-C8 -33°; C6-C7-C8-C9 -84°; C7-C8-C9-C10 -175°", "relative_energy_kcal_per_mol": 1.62}
{"conformer": "5", "shape": "C1-N2-C3-N4 -135°; N5-C6-C7-C8 -5°; C6-C7-C8-C9 -177°; C7-C8-C9-C10 -71°", "relative_energy_kcal_per_mol": 1.88}

CNc1nnc(CC[C@@H]2CC[C@H]3OCOC[C@@H]3C2)[nH]1

{"conformer": "1", "shape": "C1-N2-C3-N4 6°; N5-C6-C7-C8 -107°; C6-C7-C8-C9 52°; C7-C8-C9-C10 -178°", "relative_energy_kcal_per_mol": 0.00}
{"conformer": "2", "shape": "C1-N2-C3-N4 -6°; N5-C6-C7-C8 -106°; C6-C7-C8-C9 53°; C7-C8-C9-C10 -180°", "relative_energy_kcal_per_mol": 0.07}
{"conformer": "3", "shape": "C1-N2-C3-N4 -8°; N5-C6-C7-C8 109°; C6-C7-C8-C9 -62°; C7-C8-C9-C10 -157°", "relative_energy_kcal_per_mol": 1.06}
{"conformer": "4", "shape": "C1-N2-C3-N4 134°; N5-C6-C7-C8 22°; C6-C7-C8-C9 61°; C7-C8-C9-C10 179°", "relative_energy_kcal_per_mol": 1.95}
{"conformer": "5", "shape": "C1-N2-C3-N4 5°; N5-C6-C7-C8 -25°; C6-C7-C8-C9 -62°; C7-C8-C9-C10 -55°", "relative_energy_kcal_per_mol": 2.28}